Calculated isomers (isolated molecules, 298.15 K, machine-learned potential, ±0.3 kcal/mol)

C7H10O2

| isomer | enthalpy above the lowest of these (kcal/mol) |
| --- | --- |
| C#CCC1(C)OCCO1 | 0.0 |
| CC#CC(=O)CCOC | 3.4 |
| CC#CCOC[C@H]1CO1 | 30.7 |
| COCC=C=C[C@H]1CO1 | 32.0 |

C15H18Cl2N4S

| isomer | enthalpy above the lowest of these (kcal/mol) |
| --- | --- |
| CCc1cc(Cl)c2c(CCN[C@H]3C[C@H](Cl)CS3)nnnc2c1 | 0.0 |
| CCc1cc(Cl)c2c(CCN[C@H]3C[C@@H](Cl)CS3)nnnc2c1 | 0.3 |

C12H22FN3O3

| isomer | enthalpy above the lowest of these (kcal/mol) |
| --- | --- |
| CC[C@H]1C[C@H](/C(C)=N/O)[C@@H](N(CCO)C(=O)CF)N1 | 0.0 |
| CC[C@H]1C[C@H](/C(C)=N\O)[C@@H](N(CCO)C(=O)CF)N1 | 1.6 |
| CC[C@H]1C[C@H](/C(C)=N/O)[C@H](N(CCO)C(=O)CF)N1 | 4.3 |
| CC[C@H]1C[C@H](/C(C)=N\O)[C@H](N(CCO)C(=O)CF)N1 | 4.4 |

C12H17OP

| isomer | enthalpy above the lowest of these (kcal/mol) |
| --- | --- |
| COc1ccc(/C(C)=C/P(C)C)cc1 | 0.0 |
| COc1ccc(/C(C)=C\P(C)C)cc1 | 0.8 |